Tautomeric equilibria, computed (isolated molecules, 298.15 K, ±0.9 to 2 kJ/mol)

| tautomer A | tautomer B | ΔH (A to B) (kJ/mol) | ΔG (A to B) (kJ/mol) | B at equilibrium (%) |
| --- | --- | --- | --- | --- |
| OC=CSSCCF | O=CCSSCCF | -21 | -24 | >99 |
| OC=CSSCCc1ccccc1 | O=CCSSCCc1ccccc1 | -15 | -16 | >99 |
| [O-][N+](O)=CSSCCO | O=[N+]([O-])CSSCCO | -47 | -46 | >99 |
| C=CCC=[N+]([O-])O | C=CCC[N+](=O)[O-] | -50 | -49 | >99 |
| CC(C)(C)C=[N+]([O-])O | CC(C)(C)C[N+](=O)[O-] | -52 | -52 | >99 |
| CC(C)C=[N+]([O-])O | CC(C)C[N+](=O)[O-] | -51 | -51 | >99 |
| CS(=O)(=O)C=[N+]([O-])O | CS(=O)(=O)C[N+](=O)[O-] | -53 | -56 | >99 |
| C=[N+]([O-])O | C[N+](=O)[O-] (nitromethane) | -58 | -61 | >99 |